## Conformers, computed (isolated molecules, atoms numbered as in the SMILES, hydrogens last, ±0.1 kcal/mol)

### C/C(=C\[N+](=O)[O-])c1ccncc1

conformer	shape	energy above the lowest (kcal/mol)
1	C2-C3-N4-O5 -21°; C1-C2-C7-C8 38°	0.00
2	C2-C3-N4-O5 -175°; C1-C2-C7-C8 42°	0.18

### C/C(=C/[Si](C)(C)C)CO

conformer	shape	energy above the lowest (kcal/mol)
1	C2-C3-Si4-C5 68°; C1-C2-C8-O9 -69°; C2-C8-O9-H25 -58°	0.00
2	C2-C3-Si4-C5 -176°; C1-C2-C8-O9 -58°; C2-C8-O9-H25 170°	1.24